Vibrations (computed, isolated molecules, harmonic)

C=Cc1nnc2c(n1)C[C@H]([C@H](O)[C@@]1(C)CSC[C@H](Br)C1)SCC2, C16H22BrN3OS2

Frequencies (harmonic, cm-1): 14, 20, 42, 53, 58, 72, 110, 130, 145, 160, 170, 180, 193, 210, 225, 230, 258, 267, 283, 295, 316, 331, 338, 356, 365, 400, 415, 424, 436, 476, 487, 499, 540, 554, 570, 587, 620, 655, 686, 700, 705, 726, 744, 755, 767, 781, 821, 827, 851, 864, 867, 900, 938, 954, 969, 974, 980, 995, 1009, 1020, 1023, 1033, 1051, 1062, 1103, 1113, 1123, 1125, 1138, 1156, 1161, 1193, 1197, 1221, 1238, 1240, 1248, 1253, 1263, 1283, 1289, 1308, 1309, 1311, 1317, 1327, 1348, 1352, 1355, 1387, 1394, 1408, 1417, 1421, 1450, 1456, 1468, 1469, 1475, 1482, 1493, 1501, 1506, 1508, 1568, 1586, 1680, 3029, 3031, 3032, 3037, 3050, 3058, 3070, 3077, 3080, 3095, 3104, 3104, 3113, 3114, 3115, 3124, 3129, 3132, 3161, 3202, 3258, 3702
Zero-point energy: 230.1 kcal/mol
Entropy at 298.15 K (vibrations below 60 cm^-1 counted as 60): 656.9 J/(mol K)
Rotational constants (GHz): 0.236, 0.126, 0.090

C=Cc1nnc2c(n1)C[C@H]([C@H](O)[C@@]1(C)CSC[C@@H](Br)C1)SCC2, C16H22BrN3OS2

Frequencies (harmonic, cm-1): 16, 25, 46, 49, 67, 87, 90, 105, 134, 159, 172, 175, 191, 218, 223, 229, 236, 267, 285, 289, 320, 327, 335, 339, 358, 381, 413, 425, 444, 459, 477, 495, 512, 561, 579, 616, 636, 648, 686, 701, 707, 733, 741, 762, 766, 788, 820, 827, 852, 864, 868, 897, 942, 959, 974, 978, 980, 998, 1006, 1021, 1021, 1024, 1049, 1059, 1097, 1105, 1120, 1127, 1137, 1149, 1170, 1196, 1201, 1224, 1236, 1241, 1247, 1257, 1273, 1282, 1293, 1307, 1309, 1311, 1318, 1320, 1346, 1362, 1368, 1385, 1390, 1397, 1421, 1422, 1438, 1463, 1468, 1469, 1475, 1483, 1485, 1498, 1507, 1519, 1567, 1580, 1682, 3017, 3026, 3030, 3032, 3036, 3051, 3060, 3076, 3082, 3096, 3102, 3109, 3115, 3119, 3123, 3125, 3131, 3133, 3162, 3195, 3261, 3702
Zero-point energy: 229.9 kcal/mol
Entropy at 298.15 K (vibrations below 60 cm^-1 counted as 60): 661.5 J/(mol K)
Rotational constants (GHz): 0.254, 0.101, 0.076

C=Cc1nnc2c(n1)C[C@H]([C@@H](O)[C@]1(C)CSC[C@H](Br)C1)SCC2, C16H22BrN3OS2

Frequencies (harmonic, cm-1): 16, 22, 34, 61, 78, 87, 121, 127, 128, 133, 148, 185, 193, 205, 226, 226, 232, 252, 258, 284, 294, 314, 334, 338, 372, 392, 403, 409, 423, 439, 475, 489, 530, 550, 571, 586, 602, 673, 682, 698, 730, 730, 749, 756, 787, 791, 832, 845, 857, 878, 884, 899, 945, 952, 957, 970, 972, 988, 992, 1013, 1023, 1030, 1059, 1076, 1091, 1115, 1116, 1128, 1146, 1161, 1164, 1178, 1189, 1202, 1222, 1228, 1254, 1259, 1274, 1277, 1285, 1295, 1309, 1310, 1324, 1336, 1350, 1356, 1360, 1389, 1392, 1408, 1416, 1419, 1430, 1465, 1467, 1468, 1471, 1479, 1490, 1494, 1503, 1521, 1569, 1587, 1680, 2988, 3038, 3042, 3046, 3047, 3051, 3053, 3069, 3078, 3102, 3104, 3106, 3109, 3111, 3121, 3133, 3140, 3156, 3160, 3202, 3258, 3819
Zero-point energy: 229.9 kcal/mol
Entropy at 298.15 K (vibrations below 60 cm^-1 counted as 60): 661.6 J/(mol K)
Rotational constants (GHz): 0.330, 0.090, 0.074

FC(F)(F)c1ccc([C@H]2[C@@H]3[C@H](S)[C@H]23)cc1, C11H9F3S

Frequencies (harmonic, cm-1): 7, 43, 59, 74, 136, 150, 199, 205, 274, 296, 348, 382, 411, 424, 436, 485, 524, 584, 608, 634, 649, 693, 729, 750, 790, 802, 848, 854, 857, 876, 921, 967, 978, 992, 1001, 1036, 1077, 1092, 1101, 1131, 1140, 1176, 1179, 1205, 1206, 1213, 1251, 1286, 1333, 1343, 1360, 1376, 1405, 1462, 1564, 1630, 1671, 2700, 3126, 3157, 3184, 3186, 3206, 3215, 3242, 3255
Zero-point energy: 107.9 kcal/mol
Entropy at 298.15 K (vibrations below 60 cm^-1 counted as 60): 486.7 J/(mol K)
Rotational constants (GHz): 2.059, 0.185, 0.177